## Vibrations of c1n[nH]c2c1OCCCS2, C6H8N2OS (calculated, isolated molecules, harmonic)

Frequencies (harmonic, cm-1): 90, 161, 218, 244, 312, 328, 403, 421, 488, 495, 562, 654, 680, 689, 723, 844, 864, 869, 940, 947, 1034, 1079, 1103, 1115, 1143, 1214, 1231, 1253, 1278, 1320, 1335, 1380, 1400, 1420, 1426, 1462, 1466, 1494, 1513, 1609, 3020, 3026, 3052, 3091, 3109, 3112, 3263, 3676
Zero-point energy: 374 kJ/mol
Entropy at 298.15 K (vibrations below 60 cm^-1 counted as 60): 375.2 J/(mol K)
Rotational constants (GHz): 1.910, 1.143, 0.770